## Proton affinities, computed (gas phase, 298.15 K, from a machine-learned potential, ±1.9 kJ/mol)

### CC(C)c1coc(F)n1

| ion formed | atom | proton affinity (kJ/mol) |
| --- | --- | --- |
| CC(C)c1coc(F)[nH+]1 | N | 867 |

### O=C1CC(Cl)CN1

| ion formed | atom | proton affinity (kJ/mol) |
| --- | --- | --- |
| [OH+]=C1CC(Cl)CN1 | O | 872 |

### NNC1CCCCC1

| ion formed | atom | proton affinity (kJ/mol) |
| --- | --- | --- |
| N[NH2+]C1CCCCC1 | N | 933 |
| [NH3+]NC1CCCCC1 | N | 902 |

### O=C1CCCCC1Br

| ion formed | atom | proton affinity (kJ/mol) |
| --- | --- | --- |
| [OH+]=C1CCCCC1Br | O | 833 |

### CN(C)CC(C)(C)C#N

| ion formed | atom | proton affinity (kJ/mol) |
| --- | --- | --- |
| C[NH+](C)CC(C)(C)C#N | N | 938 |
| CN(C)CC(C)(C)C#[NH+] | N | 830 |

### FCN=CCS

| ion formed | atom | proton affinity (kJ/mol) |
| --- | --- | --- |
| FC[NH+]=CCS | N | 876 |

### CSBCC=O

| ion formed | atom | proton affinity (kJ/mol) |
| --- | --- | --- |
| CSBCC=[OH+] | O | 820 |

### CS(=O)CCC1CC1

| ion formed | atom | proton affinity (kJ/mol) |
| --- | --- | --- |
| CS(=[OH+])CCC1CC1 | O | 910 |